**Vibrations of Cc1ccc(/C=C/C=C\C=C/C2CCC2)cc1, C17H20, calculated (gas phase, harmonic)**

Vibrational wavenumbers, cm⁻¹: 16, 20, 26, 33, 38, 78, 94, 138, 160, 173, 180, 221, 287, 324, 331, 376, 392, 403, 415, 499, 524, 550, 560, 632, 652, 702, 718, 754, 783, 791, 792, 810, 828, 845, 867, 880, 911, 938, 946, 956, 966, 972, 982, 995, 1007, 1008, 1015, 1037, 1038, 1064, 1105, 1127, 1135, 1188, 1202, 1204, 1230, 1240, 1243, 1254, 1257, 1262, 1271, 1282, 1287, 1300, 1327, 1336, 1349, 1351, 1409, 1417, 1441, 1482, 1483, 1492, 1495, 1502, 1516, 1552, 1606, 1622, 1659, 1672, 1679, 3037, 3056, 3058, 3068, 3082, 3103, 3116, 3120, 3127, 3129, 3135, 3138, 3151, 3167, 3168, 3170, 3182, 3184, 3188, 3194
Zero-point energy: 839.1 kJ/mol
Entropy at 298.15 K (vibrations below 60 cm^-1 counted as 60): 559.0 J/(mol K)
Rotational constants (GHz): 1.882, 0.110, 0.106